Bond dissociation enthalpies (computed, gas phase, 298.15 K, some bonds left out, ±0.02 eV)

CC(C)(C)CC(N)(N)O:

bond,radicals formed,bond dissociation enthalpy (eV)
C-C,[CH3] + C[C](C)CC(N)(N)O,3.608
C-C,C[C](C)C + [CH2]C(N)(N)O,3.627
C-C,[CH2]C(C)(C)C + N[C](N)O,3.609
C-N,CC(C)(C)C[C](N)O + [NH2],3.794
C-O,CC(C)(C)C[C](N)N + [OH],4.127
C-H,[CH2]C(C)(C)CC(N)(N)O + [H],4.382
C-H,CC(C)(C)[CH]C(N)(N)O + [H],4.255
N-H,CC(C)(C)CC([NH])(N)O + [H],4.474
O-H,CC(C)(C)CC(N)(N)[O] + [H],4.555

O=C(O)N(c1cccnc1)c1ccccn1:

bond,radicals formed,bond dissociation enthalpy (eV)
C-O,O=[C]N(c1cccnc1)c1ccccn1 + [OH],4.802
C-N,O=[C]O + c1ccc([N]c2cccnc2)nc1,3.603
C-N,O=C(O)[N]c1ccccn1 + [c]1cccnc1,4.363
O-H,[O]C(=O)N(c1cccnc1)c1ccccn1 + [H],4.800
C-H,O=C(O)N(c1[c]ccnc1)c1ccccn1 + [H],4.939
C-H,O=C(O)N(c1c[c]cnc1)c1ccccn1 + [H],4.913
C-H,O=C(O)N(c1cc[c]nc1)c1ccccn1 + [H],4.681
C-H,O=C(O)N(c1[c]nccc1)c1ccccn1 + [H],4.664
C-H,O=C(O)N(c1cccnc1)c1[c]cccn1 + [H],4.919
C-H,O=C(O)N(c1cccnc1)c1c[c]ccn1 + [H],4.885
C-H,O=C(O)N(c1cccnc1)c1cc[c]cn1 + [H],5.007
C-H,O=C(O)N(c1cccnc1)c1ccc[c]n1 + [H],4.758